**Enthalpies of isomers, calculated (isolated molecules, 298.15 K, from a machine-learned potential, ±0.3 kcal/mol)**

**C8H16O3Si**

{"isomer": "COCC(=O)CC(=O)[Si](C)(C)C", "relative_enthalpy_kcal_per_mol": 32.1}
{"isomer": "C[Si](C)(C)C(=O)CCC(=O)CO", "relative_enthalpy_kcal_per_mol": 17.2}
{"isomer": "C[Si](C)(C)/C(O)=C/C(=O)CCO", "relative_enthalpy_kcal_per_mol": 13.8}
{"isomer": "COC(=O)C[C@@H](C=O)[Si](C)(C)C", "relative_enthalpy_kcal_per_mol": 5.0}
{"isomer": "COC(=O)CC(=O)C[Si](C)(C)C", "relative_enthalpy_kcal_per_mol": 0.0}

**C14H16N4OS2**

{"isomer": "O=C(Cc1nnsn1)[C@@H]1CC[C@@H]2CCc3sncc3[C@@H]2C1", "relative_enthalpy_kcal_per_mol": 0.8}
{"isomer": "O=C(Cc1nnsn1)[C@@H]1CC[C@@H]2CCc3sncc3[C@H]2C1", "relative_enthalpy_kcal_per_mol": 0.3}
{"isomer": "O=C(Cc1nnsn1)[C@@H]1CC[C@H]2CCc3sncc3[C@H]2C1", "relative_enthalpy_kcal_per_mol": 0.2}
{"isomer": "O=C(Cc1nnsn1)[C@@H]1CC[C@H]2CCc3sncc3[C@@H]2C1", "relative_enthalpy_kcal_per_mol": 0.0}

**C10H18N4O3S2**

{"isomer": "NS(=O)(=O)[C@@]12NCC[C@@H]1[C@@H]1[C@H](/C=N\\O)CCS[C@H]1N2", "relative_enthalpy_kcal_per_mol": 4.5}
{"isomer": "NS(=O)(=O)[C@@]12NCC[C@@H]1[C@@H]1[C@@H](/C=N\\O)CCS[C@@H]1N2", "relative_enthalpy_kcal_per_mol": 3.7}
{"isomer": "NS(=O)(=O)[C@@]12NCC[C@@H]1[C@@H]1[C@H](/C=N\\O)CCS[C@@H]1N2", "relative_enthalpy_kcal_per_mol": 2.5}
{"isomer": "NS(=O)(=O)[C@@]12NCC[C@@H]1[C@@H]1[C@H](N2)SCC[C@@H]1/C=N\\O", "relative_enthalpy_kcal_per_mol": 0.0}